**Conformers, calculated (isolated molecules, atoms numbered as in the SMILES, hydrogens last, from a machine-learned potential, ±0.1 kcal/mol)**

CC(=O)c1ccc(S)s1:

| conformer | shape | energy above the lowest (kcal/mol) |
| --- | --- | --- |
| 1 | C1-C2-C4-C5 1°; C6-C7-S8-H15 122° | 0.00 |
| 2 | C1-C2-C4-C5 0°; C6-C7-S8-H15 4° | 1.02 |
| 3 | C1-C2-C4-C5 -180°; C6-C7-S8-H15 -177° | 1.60 |
| 4 | C1-C2-C4-C5 180°; C6-C7-S8-H15 -4° | 1.97 |

CC(C)(C)c1ccc(Cl)s1:

| conformer | shape | energy above the lowest (kcal/mol) |
| --- | --- | --- |
| 1 | C1-C2-C5-C6 0° | 0.00 |
| 2 | C1-C2-C5-C6 59° | 0.79 |

CC(C)(C)c1ccc(S(C)(=O)=O)s1:

| conformer | shape | energy above the lowest (kcal/mol) |
| --- | --- | --- |
| 1 | C1-C2-C5-C6 -2°; C7-C8-S9-C10 95° | 0.00 |
| 2 | C1-C2-C5-C6 120°; C7-C8-S9-C10 -1° | 4.01 |

CC(C)c1ccc(-c2ccc([N+](=O)[O-])cc2)s1:

| conformer | shape | energy above the lowest (kcal/mol) |
| --- | --- | --- |
| 1 | C1-C2-C4-C5 112°; C6-C7-C8-C9 24°; C10-C11-N12-O13 0° | 0.00 |
| 2 | C1-C2-C4-C5 103°; C6-C7-C8-C9 155°; C10-C11-N12-O13 180° | 0.06 |
| 3 | C1-C2-C4-C5 61°; C6-C7-C8-C9 -157°; C10-C11-N12-O13 -179° | 0.59 |